Conformers (calculated, isolated molecules, atoms numbered as in the SMILES, hydrogens last, ±0.004 eV)

**CN(C)/C=C/C=C\C=C/Cc1ccccc1**

{"conformer": "1", "shape": "C1-N2-C4-C5 150°; C4-C5-C6-C7 180°; C6-C7-C8-C9 180°; C8-C9-C10-C11 -107°; C9-C10-C11-C12 -126°", "energy_above_the_lowest_ev": 0.000}
{"conformer": "2", "shape": "C1-N2-C4-C5 150°; C4-C5-C6-C7 -180°; C6-C7-C8-C9 179°; C8-C9-C10-C11 -111°; C9-C10-C11-C12 -126°", "energy_above_the_lowest_ev": 0.001}
{"conformer": "3", "shape": "C1-N2-C4-C5 149°; C4-C5-C6-C7 -179°; C6-C7-C8-C9 179°; C8-C9-C10-C11 119°; C9-C10-C11-C12 110°", "energy_above_the_lowest_ev": 0.008}
{"conformer": "4", "shape": "C1-N2-C4-C5 -9°; C4-C5-C6-C7 -177°; C6-C7-C8-C9 51°; C8-C9-C10-C11 -124°; C9-C10-C11-C12 7°", "energy_above_the_lowest_ev": 0.023}
{"conformer": "5", "shape": "C1-N2-C4-C5 149°; C4-C5-C6-C7 -180°; C6-C7-C8-C9 -178°; C8-C9-C10-C11 -74°; C9-C10-C11-C12 145°", "energy_above_the_lowest_ev": 0.057}

**CN(C)/C=C/C=C/C=C/N**

{"conformer": "1", "shape": "C1-N2-C4-C5 -146°; C4-C5-C6-C7 180°; C6-C7-C8-C9 -180°; C8-C9-N10-H23 148°", "energy_above_the_lowest_ev": 0.000}
{"conformer": "2", "shape": "C1-N2-C4-C5 -145°; C4-C5-C6-C7 29°; C6-C7-C8-C9 -179°; C8-C9-N10-H23 -19°", "energy_above_the_lowest_ev": 0.118}
{"conformer": "3", "shape": "C1-N2-C4-C5 -148°; C4-C5-C6-C7 180°; C6-C7-C8-C9 29°; C8-C9-N10-H23 -16°", "energy_above_the_lowest_ev": 0.124}
{"conformer": "4", "shape": "C1-N2-C4-C5 -148°; C4-C5-C6-C7 -31°; C6-C7-C8-C9 180°; C8-C9-N10-H23 -148°", "energy_above_the_lowest_ev": 0.152}
{"conformer": "5", "shape": "C1-N2-C4-C5 -145°; C4-C5-C6-C7 31°; C6-C7-C8-C9 32°; C8-C9-N10-H23 -144°", "energy_above_the_lowest_ev": 0.220}

**CN(C)/C=C/C=C\C=C/N**

{"conformer": "1", "shape": "C1-N2-C4-C5 9°; C4-C5-C6-C7 180°; C6-C7-C8-C9 177°; C8-C9-N10-H23 -23°", "energy_above_the_lowest_ev": 0.000}
{"conformer": "2", "shape": "C1-N2-C4-C5 -149°; C4-C5-C6-C7 -178°; C6-C7-C8-C9 48°; C8-C9-N10-H23 15°", "energy_above_the_lowest_ev": 0.016}
{"conformer": "3", "shape": "C1-N2-C4-C5 149°; C4-C5-C6-C7 -174°; C6-C7-C8-C9 50°; C8-C9-N10-H23 -22°", "energy_above_the_lowest_ev": 0.050}
{"conformer": "4", "shape": "C1-N2-C4-C5 -146°; C4-C5-C6-C7 35°; C6-C7-C8-C9 -169°; C8-C9-N10-H23 157°", "energy_above_the_lowest_ev": 0.125}
{"conformer": "5", "shape": "C1-N2-C4-C5 150°; C4-C5-C6-C7 34°; C6-C7-C8-C9 -167°; C8-C9-N10-H23 156°", "energy_above_the_lowest_ev": 0.142}

**CN(C)/C=C/C=C\C=C\N**

{"conformer": "1", "shape": "C1-N2-C4-C5 147°; C4-C5-C6-C7 -179°; C6-C7-C8-C9 -180°; C8-C9-N10-H23 149°", "energy_above_the_lowest_ev": 0.000}
{"conformer": "2", "shape": "C1-N2-C4-C5 -7°; C4-C5-C6-C7 40°; C6-C7-C8-C9 -177°; C8-C9-N10-H23 19°", "energy_above_the_lowest_ev": 0.126}
{"conformer": "3", "shape": "C1-N2-C4-C5 10°; C4-C5-C6-C7 -176°; C6-C7-C8-C9 40°; C8-C9-N10-H23 -146°", "energy_above_the_lowest_ev": 0.129}
{"conformer": "4", "shape": "C1-N2-C4-C5 148°; C4-C5-C6-C7 40°; C6-C7-C8-C9 -175°; C8-C9-N10-H23 151°", "energy_above_the_lowest_ev": 0.150}
{"conformer": "5", "shape": "C1-N2-C4-C5 -9°; C4-C5-C6-C7 34°; C6-C7-C8-C9 39°; C8-C9-N10-H23 -148°", "energy_above_the_lowest_ev": 0.340}